# Heats of reaction, calculated (gas phase, 298.15 K, ±0.5 kcal/mol)

{"reaction": "phenyl azide, [N-]=[N+]=Nc1ccccc1 + chlorine, ClCl ⇌ [N-]=[N+]=Nc1ccccc1Cl + hydrogen chloride, Cl", "type": "chlorination of the aromatic ring", "reaction_enthalpy_kcal_per_mol": -25.8}
{"reaction": "phenyl azide, [N-]=[N+]=Nc1ccccc1 + acetylene, C#C ⇌ c1ccc(-n2ccnn2)cc1", "type": "addition of acetylene to the azide", "reaction_enthalpy_kcal_per_mol": -62.6}
{"reaction": "FCC1CCNCS1 + chlorine, ClCl ⇌ FCC1CCNC(Cl)S1 + hydrogen chloride, Cl", "type": "chlorination of a saturated carbon", "reaction_enthalpy_kcal_per_mol": -33.0}
{"reaction": "FCC1CCNCS1 + methane, C ⇌ CC1CCNCS1 + fluoromethane, CF", "type": "exchange of groups with methane", "reaction_enthalpy_kcal_per_mol": 2.3}
{"reaction": "CC(=S)CN + methane, C ⇌ ethane, CC + NCC=S", "type": "exchange of groups with methane", "reaction_enthalpy_kcal_per_mol": 5.9}
{"reaction": "CC(=S)CN + chlorine, ClCl ⇌ NCC(=S)CCl + hydrogen chloride, Cl", "type": "chlorination of a saturated carbon", "reaction_enthalpy_kcal_per_mol": -26.2}
{"reaction": "C#CCC(C)=N + chlorine, ClCl ⇌ C#CCC(=N)CCl + hydrogen chloride, Cl", "type": "chlorination of a saturated carbon", "reaction_enthalpy_kcal_per_mol": -27.2}
{"reaction": "C#CCC(C)=N + methane, C ⇌ ethylacetylene, C#CCC + CC=N", "type": "exchange of groups with methane", "reaction_enthalpy_kcal_per_mol": 7.1}